Calculated conformers (isolated molecules, atoms numbered as in the SMILES, hydrogens last, ±0.004 eV)

NC(=O)[C@@H]1CNC[C@@H]2[C@@H](C1)[C@H]1CCCN[C@@H]12

conformer  shape                                                                                                           relative energy (eV)
1          H17-N1-C2-O3 167°; N1-C2-C4-C5 -54°; C9 on C11 equatorial; C8 on C16 equatorial                                 0.000
2          H17-N1-C2-O3 175°; N1-C2-C4-C5 -106°; C9 on C11 equatorial; C8 on C16 equatorial                                0.019
3          H17-N1-C2-O3 11°; N1-C2-C4-C5 -53°; C9 on C11 equatorial; C8 on C16 equatorial                                  0.023
4          H17-N1-C2-O3 7°; N1-C2-C4-C5 -161°; C9 on C11 equatorial; C8 on C16 equatorial; hydrogen bond N6-H···O3 2.22 Å  0.028
5          H17-N1-C2-O3 -5°; N1-C2-C4-C5 65°; C9 on C11 equatorial; C8 on C16 equatorial                                   0.080

NC(=O)[C@@H]1CNC[C@@H]2[C@H](C1)[C@H]1CCCN[C@@H]12

conformer  shape                                                                             relative energy (eV)
1          H17-N1-C2-O3 -6°; N1-C2-C4-C5 -171°; C9 on C11 equatorial; C8 on C16 equatorial   0.000
2          H17-N1-C2-O3 165°; N1-C2-C4-C5 -35°; C9 on C11 equatorial; C8 on C16 equatorial   0.046
3          H17-N1-C2-O3 1°; N1-C2-C4-C5 -123°; C9 on C11 equatorial; C8 on C16 equatorial    0.103
4          H17-N1-C2-O3 -6°; N1-C2-C4-C5 95°; C9 on C11 equatorial; C8 on C16 equatorial     0.145
5          H17-N1-C2-O3 -172°; N1-C2-C4-C5 -88°; C9 on C11 equatorial; C8 on C16 equatorial  0.151

NC(=O)[C@@H]1CNC[C@@H]2[C@H](C1)[C@H]1CCCN[C@H]12

conformer  shape                                                              relative energy (eV)
1          H17-N1-C2-O3 -6°; N1-C2-C4-C5 19°; hydrogen bond N1-H···N6 2.04 Å  0.000
2          H17-N1-C2-O3 5°; N1-C2-C4-C5 -123°                                 0.157
3          H17-N1-C2-O3 -5°; N1-C2-C4-C5 108°                                 0.198

NC(=O)[C@@H]1CNC[C@@H]2CCc3c[nH]cc3C[C@@H]21

conformer  shape                                                                                              relative energy (eV)
1          H18-N1-C2-O3 168°; N1-C2-C4-C5 -171°; C2 on C4 equatorial; C9 on C8 equatorial; C16 on C17 axial   0.000
2          H18-N1-C2-O3 -176°; N1-C2-C4-C5 3°; C2 on C4 equatorial; C9 on C8 equatorial; C16 on C17 axial     0.032
3          H18-N1-C2-O3 5°; N1-C2-C4-C5 32°; hydrogen bond N1-H···N6 1.97 Å                                   0.193
4          H18-N1-C2-O3 -178°; N1-C2-C4-C5 -157°; C2 on C4 equatorial; C9 on C8 equatorial; C16 on C17 axial  0.235
5          H18-N1-C2-O3 4°; N1-C2-C4-C5 15°; C2 on C4 equatorial; C9 on C8 equatorial; C16 on C17 axial       0.257